Computed geometry and vibrations of C=C[C@](O)(CCl)OC, C5H9ClO2 (isolated molecules, Å, at the energy minimum):

17
C=C[C@](O)(CCl)OC C5H9ClO2
O 0.8919 -0.7907 -0.7165
H 1.8342 -1.2926 1.0655
H -0.7316 2.0190 -1.2071
C 1.2230 -1.7416 0.2842
H -2.7505 -0.1165 1.6692
C -0.0721 1.1980 -1.4663
C -1.7732 0.2421 1.3813
Cl 1.4684 1.9119 -2.0132
H 1.7855 -2.5215 -0.2188
H -1.2607 0.9236 2.0436
H 1.5470 1.4240 0.3848
H -0.4762 0.6227 -2.2926
C -1.2132 -0.1529 0.2418
H 0.3278 -2.1715 0.7365
C 0.1369 0.3008 -0.2495
H -1.7207 -0.8418 -0.4228
O 0.7835 0.9870 0.7800

Frequencies (harmonic, cm-1): 76, 86, 106, 160, 210, 268, 300, 303, 384, 440, 482, 564, 597, 686, 778, 788, 887, 970, 1010, 1022, 1047, 1089, 1138, 1188, 1220, 1227, 1269, 1302, 1321, 1384, 1458, 1471, 1478, 1498, 1523, 1695, 3034, 3107, 3109, 3155, 3158, 3173, 3182, 3257, 3766
Zero-point energy: 3.742 eV
Entropy at 298.15 K (vibrations below 60 cm^-1 counted as 60): 397.6 J/(mol K)
Rotational constants (GHz): 2.506, 1.216, 0.991